## Computed conformers (gas phase, atoms numbered as in the SMILES, hydrogens last, ±0.4 kJ/mol)

### N#C/C=C/C=N\O

conformer: shape | ΔE (kJ/mol)
- 1: C3-C4-C5-N6 180°; C5-N6-O7-H11 180° | 0.0
- 2: C3-C4-C5-N6 0°; C5-N6-O7-H11 -180° | 8.0

### N#C/C=C\C=N/O

- 1: C3-C4-C5-N6 180°; C5-N6-O7-H11 -180° | 0.0
- 2: C3-C4-C5-N6 50°; C5-N6-O7-H11 -177° | 22.6

### N#C/C=C\C=N\O

- 1: C3-C4-C5-N6 180°; C5-N6-O7-H11 180° | 0.0
- 2: C3-C4-C5-N6 8°; C5-N6-O7-H11 -180° | 18.8

### N#C/C=C/C=N/c1ccc(N)cc1

- 1: C3-C4-C5-N6 180°; C5-N6-C7-C8 150°; C9-C10-N11-H19 157° | 0.0
- 2: C3-C4-C5-N6 -3°; C5-N6-C7-C8 150°; C9-C10-N11-H19 26° | 7.4

### N#C/C=C\C=N/c1ccc(N)cc1

- 1: C3-C4-C5-N6 -180°; C5-N6-C7-C8 92°; C9-C10-N11-H19 27° | 0.0
- 2: C3-C4-C5-N6 -56°; C5-N6-C7-C8 135°; C9-C10-N11-H19 -27° | 16.7
- 3: C3-C4-C5-N6 58°; C5-N6-C7-C8 51°; C9-C10-N11-H19 157° | 17.1

### N#C/C=C\C=N\c1ccc(N)cc1

- 1: C3-C4-C5-N6 179°; C5-N6-C7-C8 29°; C9-C10-N11-H19 25° | 0.0
- 2: C3-C4-C5-N6 1°; C5-N6-C7-C8 154°; C9-C10-N11-H19 -157° | 18.9